Relaxed molecules: computed positions (Å); atoms in the order of the SMILES, hydrogens last

18
C7H8OS2
C 0.567 0.366 2.610
C 1.715 -0.132 2.098
O 1.497 -0.667 0.865
C 0.170 -0.501 0.592
C -0.286 -1.029 -0.727
C 0.570 -0.529 -1.886
S 0.150 1.206 -2.205
C -1.539 1.163 -1.524
S -1.981 -0.535 -1.106
C -0.446 0.124 1.625
H 0.452 0.848 3.565
H 2.726 -0.181 2.457
H -0.283 -2.121 -0.720
H 0.378 -1.130 -2.771
H 1.627 -0.567 -1.634
H -1.576 1.800 -0.644
H -2.249 1.512 -2.269
H -1.491 0.372 1.676

SMILES: c1coc([C@@H]2CSCS2)c1


29
C12H13NO3
O 0.190 -2.283 -0.719
C -0.454 -3.208 -0.291
O -0.535 -4.389 -0.926
C -1.224 -3.211 0.999
C -1.359 -1.813 1.566
C -2.210 -0.936 0.675
O -2.896 -1.373 -0.222
N -2.227 0.406 1.065
C -1.654 1.305 0.375
C -0.845 1.122 -0.881
C 0.539 1.690 -0.684
C 1.589 0.854 -0.306
C 2.856 1.379 -0.073
C 3.085 2.744 -0.212
C 2.043 3.582 -0.592
C 0.777 3.057 -0.826
H -0.008 -4.303 -1.730
H -2.198 -3.657 0.810
H -0.696 -3.865 1.692
H -1.831 -1.838 2.550
H -0.386 -1.338 1.693
H -1.732 2.326 0.743
H -1.355 1.661 -1.682
H -0.797 0.071 -1.156
H 1.411 -0.210 -0.212
H 3.665 0.722 0.213
H 4.070 3.151 -0.032
H 2.215 4.643 -0.708
H -0.031 3.711 -1.129

SMILES: O=C(O)CCC(=O)/N=C\Cc1ccccc1


19
C6H8ClNO3
N 2.071 0.439 -1.701
C 1.210 -0.476 -1.224
O 1.438 -1.671 -1.170
C -0.151 0.055 -0.786
C -0.252 1.520 -0.389
O 0.384 2.452 -0.801
O -1.215 1.659 0.535
C -1.833 0.381 0.808
C -0.800 -0.665 0.401
C 0.203 -0.933 1.511
Cl -0.606 -1.674 2.919
H 2.970 0.122 -2.015
H 1.844 1.420 -1.653
H -0.803 -0.059 -1.659
H -2.082 0.359 1.864
H -2.743 0.308 0.212
H -1.268 -1.600 0.106
H 0.966 -1.627 1.179
H 0.667 -0.013 1.864

SMILES: NC(=O)[C@@H]1C(=O)OC[C@@H]1CCl